**Computed conformers of O=[N+]([O-])CC[C@H](Cl)[N+](=O)[O-] (isolated molecules, atoms numbered as in the SMILES, hydrogens last, ±0.4 kJ/mol)**

{"conformer": "1", "shape": "O1-N2-C4-C5 -77°; N2-C4-C5-C6 66°; C4-C5-C6-Cl7 179°; C5-C6-N8-O9 -153°", "energy_above_the_lowest_kj_per_mol": 0.00}
{"conformer": "2", "shape": "O1-N2-C4-C5 -116°; N2-C4-C5-C6 -72°; C4-C5-C6-Cl7 -62°; C5-C6-N8-O9 -109°", "energy_above_the_lowest_kj_per_mol": 0.81}
{"conformer": "3", "shape": "O1-N2-C4-C5 30°; N2-C4-C5-C6 -175°; C4-C5-C6-Cl7 62°; C5-C6-N8-O9 93°", "energy_above_the_lowest_kj_per_mol": 2.62}
{"conformer": "4", "shape": "O1-N2-C4-C5 -168°; N2-C4-C5-C6 85°; C4-C5-C6-Cl7 61°; C5-C6-N8-O9 79°", "energy_above_the_lowest_kj_per_mol": 3.75}
{"conformer": "5", "shape": "O1-N2-C4-C5 -57°; N2-C4-C5-C6 173°; C4-C5-C6-Cl7 179°; C5-C6-N8-O9 -101°", "energy_above_the_lowest_kj_per_mol": 4.72}